Bond dissociation enthalpy by substituent, calculated (isolated molecules, 298.15 K, machine-learned potential, ±0.5 kcal/mol)

| substituent | molecule | product | bond dissociation enthalpy (kcal/mol) |
| --- | --- | --- | --- |
| bromo | C=CCC(O)CBr | C=CC[C](O)CBr + [H] | 90.8 |
| methylsulfonyl | C=CCC(O)CS(C)(=O)=O | C=CC[C](O)CS(C)(=O)=O + [H] | 91.7 |
| chloro | C=CCC(O)CCl | C=CC[C](O)CCl + [H] | 91.9 |
| methylthio | C=CCC(O)CSC | C=CC[C](O)CSC + [H] | 92.9 |
| hydroxymethyl | C=CCC(O)CCO | C=CC[C](O)CCO + [H] | 93.0 |
| carbamoyl | C=CCC(O)CC(N)=O | C=CC[C](O)CC(N)=O + [H] | 93.1 |
| H | C=CCC(C)O | C=CC[C](C)O + [H] | 93.9 |
| vinyl | C=CCC(O)CC=C | C=CC[C](O)CC=C + [H] | 94.1 |
| methyl | C=CCC(O)CC | C=CC[C](O)CC + [H] | 94.2 |
| benzyl | C=CCC(O)CCc1ccccc1 | C=CC[C](O)CCc1ccccc1 + [H] | 94.4 |
| sulfooxy | C=CCC(O)COS(=O)(=O)O | C=CC[C](O)COS(=O)(=O)O + [H] | 94.7 |
| carboxy | C=CCC(O)CC(=O)O | C=CC[C](O)CC(=O)O + [H] | 94.8 |

| substituent | molecule | product | bond dissociation enthalpy (kcal/mol) |
| --- | --- | --- | --- |
| trimethylsilyl | CC(C)(C)c1ccc([Si](C)(C)C)cc1 | CC(C)(C)c1[c]cc([Si](C)(C)C)cc1 + [H] | 110.8 |
| dimethylamino | CN(C)c1ccc(C(C)(C)C)cc1 | CN(C)c1c[c]c(C(C)(C)C)cc1 + [H] | 110.9 |
| tert-butyl | CC(C)(C)c1ccc(C(C)(C)C)cc1 | CC(C)(C)c1[c]cc(C(C)(C)C)cc1 + [H] | 111.0 |
| amino | CC(C)(C)c1ccc(N)cc1 | CC(C)(C)c1[c]cc(N)cc1 + [H] | 111.1 |
| vinyl | C=Cc1ccc(C(C)(C)C)cc1 | C=Cc1c[c]c(C(C)(C)C)cc1 + [H] | 111.2 |
| mercapto | CC(C)(C)c1ccc(S)cc1 | CC(C)(C)c1[c]cc(S)cc1 + [H] | 111.3 |
| hydroxy | CC(C)(C)c1ccc(O)cc1 | CC(C)(C)c1[c]cc(O)cc1 + [H] | 111.3 |
| acetoxy | CC(=O)Oc1ccc(C(C)(C)C)cc1 | CC(=O)Oc1c[c]c(C(C)(C)C)cc1 + [H] | 111.5 |
| ethynyl | C#Cc1ccc(C(C)(C)C)cc1 | C#Cc1c[c]c(C(C)(C)C)cc1 + [H] | 111.5 |
| cyanomethyl | CC(C)(C)c1ccc(CC#N)cc1 | CC(C)(C)c1[c]cc(CC#N)cc1 + [H] | 111.5 |
| fluoro | CC(C)(C)c1ccc(F)cc1 | CC(C)(C)c1[c]cc(F)cc1 + [H] | 111.6 |
| methoxycarbonyl | COC(=O)c1ccc(C(C)(C)C)cc1 | COC(=O)c1c[c]c(C(C)(C)C)cc1 + [H] | 111.6 |